**Electron affinities of radicals (calculated, gas phase, 298.15 K, from a machine-learned potential, ±0.6 kcal/mol)**

radical: anion, electron affinity (kcal/mol)
NCC1CCC(C2CC2)C[C]1C(N)=O: NCC1CCC(C2CC2)C[C-]1C(N)=O, 37.7
CC(=O)Oc1ncccc1C[O]: CC(=O)Oc1ncccc1C[O-], 57.4
[CH2]C(=O)Oc1ncccc1CO: [CH2-]C(=O)Oc1ncccc1CO, 59.1
[NH]C(=O)C1CC(C2CC2)CCC1CN: [NH-]C(=O)C1CC(C2CC2)CCC1CN, 70.2